**Calculated enthalpies of isomers (gas phase, 298.15 K)**

C13H11N (±0.6 kcal/mol)

isomer,ΔH relative to the lowest isomer listed (kcal/mol)
C#Cc1cccc2cc(C3CC3)[nH]c12,16.9
C#Cc1ccc(Cc2ccccc2)[nH]1,6.4
C#Cc1ccc(-c2ccc(C)cc2)[nH]1,2.1
CC#Cc1ccc(-c2ccccc2)[nH]1,0.0

C6H11BrO (±0.18 kcal/mol)

isomer,ΔH relative to the lowest isomer listed (kcal/mol)
CC[C@H]1C[C@@H](Br)CO1,0.3
CC[C@H]1C[C@H](Br)CO1,0.0

C8H15NS (±0.2 kcal/mol)

isomer,ΔH relative to the lowest isomer listed (kcal/mol)
C1CC[C@H]2SCC[C@@H]2NC1,0.7
C1CC[C@H]2SCC[C@H]2NC1,0.0

C4H6N2OS (±0.18 kcal/mol)

isomer,ΔH relative to the lowest isomer listed (kcal/mol)
CS/C(CC#N)=N\O,1.8
CS/C(CC#N)=N/O,0.0